Computed bonds broken and formed (gas phase, 298.15 K, bond dissociation enthalpies in kcal/mol, from a machine-learned potential, ±0.5 kcal/mol)

COc1ncc(C)cn1 + chlorine (ClCl) -> hydrogen chloride (Cl) + COc1ncc(C)c(Cl)n1; broken H-C in COc1ncc(C)cn1 105.8, Cl-Cl in chlorine (ClCl) 57.8; formed H-Cl in hydrogen chloride (Cl) 103.0, C-Cl in COc1ncc(C)c(Cl)n1 92.6; ΔH 163.6 - 195.6 = -32.0 kcal/mol

C=CC(N=C=O)SC + chlorine (ClCl) -> CSC(Cl)N=C=O + vinyl chloride (C=CCl); broken C-C in C=CC(N=C=O)SC 91.3, Cl-Cl in chlorine (ClCl) 57.8; formed C-Cl in CSC(Cl)N=C=O 71.7, C-Cl in vinyl chloride (C=CCl) 94.6; ΔH 149.1 - 166.3 = -17.2 kcal/mol

OC1C2CC12 + ammonia (N) -> hydroxylamine (NO) + C1C2CC12; broken O-C in OC1C2CC12 97.3, N-H in ammonia (N) 107.2; formed O-N in hydroxylamine (NO) 63.6, C-H in C1C2CC12 100.6; ΔH 204.5 - 164.2 = 40.3 kcal/mol

NC(=O)CF + ammonia (N) -> NCF + formamide (NC=O); broken C-C in NC(=O)CF 88.7, N-H in ammonia (N) 107.2; formed C-N in NCF 95.8, C-H in formamide (NC=O) 93.8; ΔH 195.9 - 189.6 = 6.3 kcal/mol